## Computed reaction enthalpies from bond strengths (gas phase, 298.15 K, bond dissociation enthalpies in kJ/mol, from a machine-learned potential, ±2 kJ/mol)

O=C1CCC(=O)N1 + CCl → C + O=C1CC(Cl)C(=O)N1; broken H-C in O=C1CCC(=O)N1 397.3, C-Cl in CCl 349.7; formed H-C in C 438.0, C-Cl in O=C1CC(Cl)C(=O)N1 310.0; ΔH 747.0 - 748.0 = -1.0 kJ/mol